Calculated positions (Å), relaxed molecules. Atoms in the order of the SMILES, hydrogens last

CN(C)/C=C/C(=O)Cc1ccc(F)cc1

Angles: C1–N2–C3 117°, C1–N2–C4 120°, C3–N2–C4 119°, N2–C4–C5 128°, C4–C5–C6 119°, C5–C6–O7 125°, C5–C6–C8 116°, O7–C6–C8 120°, C6–C8–C9 110°, C8–C9–C10 120°, C8–C9–C15 122°, C10–C9–C15 118°, C9–C10–C11 121°, C10–C11–C12 119°, C11–C12–F13 119°, C11–C12–C14 122°, F13–C12–C14 119°, C12–C14–C15 118°, C9–C15–C14 122°

{"atoms": ["C", "N", "C", "C", "C", "C", "O", "C", "C", "C", "C", "C", "F", "C", "C", "H", "H", "H", "H", "H", "H", "H", "H", "H", "H", "H", "H", "H", "H"],
 "positions": [[-3.95, 1.8, -0.95], [-2.88, 0.88, -0.62], [-3.25, -0.49, -0.36], [-1.61, 1.17, -0.95], [-0.55, 0.32, -1.0], [0.76, 0.86, -1.32], [0.99, 2.04, -1.53], [1.9, -0.15, -1.34], [2.26, -0.56, 0.06], [2.68, 0.41, 0.99], [2.99, 0.06, 2.29], [2.89, -1.27, 2.67], [3.2, -1.61, 3.93], [2.49, -2.25, 1.79], [2.18, -1.88, 0.48], [-4.7, 1.8, -0.17], [-3.54, 2.8, -1.05], [-4.44, 1.53, -1.9], [-2.55, -0.94, 0.34], [-4.25, -0.52, 0.07], [-3.25, -1.09, -1.28], [-1.42, 2.21, -1.19], [-0.65, -0.73, -0.8], [2.75, 0.33, -1.84], [1.61, -1.03, -1.91], [2.74, 1.44, 0.68], [3.31, 0.8, 3.01], [2.43, -3.28, 2.12], [1.86, -2.64, -0.22]]}

CO[C@@H]1CC[C@@H](P(C)C)CC1

Angles: C1–O2–C3 113°, O2–C3–C4 113°, O2–C3–C11 107°, C4–C3–C11 111°, C3–C4–C5 111°, C4–C5–C6 111°, C5–C6–P7 111°, C5–C6–C10 110°, P7–C6–C10 111°, C6–P7–C8 100°, C6–P7–C9 100°, C8–P7–C9 98°, C6–C10–C11 111°, C3–C11–C10 112°

{"atoms": ["C", "O", "C", "C", "C", "C", "P", "C", "C", "C", "C", "H", "H", "H", "H", "H", "H", "H", "H", "H", "H", "H", "H", "H", "H", "H", "H", "H", "H", "H"],
 "positions": [[0.3, -3.63, -2.33], [-0.52, -2.49, -2.19], [0.1, -1.44, -1.47], [0.16, -1.71, 0.02], [0.74, -0.52, 0.78], [-0.06, 0.76, 0.51], [0.69, 2.2, 1.39], [-0.64, 3.44, 1.15], [0.31, 1.74, 3.13], [-0.12, 1.02, -1.0], [-0.69, -0.18, -1.75], [0.53, -4.1, -1.37], [1.24, -3.38, -2.83], [-0.24, -4.34, -2.94], [1.13, -1.31, -1.85], [0.75, -2.6, 0.23], [-0.86, -1.91, 0.37], [1.78, -0.36, 0.47], [0.76, -0.74, 1.85], [-1.08, 0.62, 0.89], [-0.45, 4.29, 1.81], [-1.62, 3.03, 1.38], [-0.64, 3.81, 0.12], [0.96, 0.94, 3.46], [-0.73, 1.44, 3.24], [0.49, 2.61, 3.77], [0.89, 1.23, -1.36], [-0.72, 1.9, -1.21], [-0.7, 0.01, -2.83], [-1.73, -0.36, -1.44]]}

O/N=C(\CC1CCC1)c1ccncc1

Angles: O1–N2–C3 113°, N2–C3–C4 124°, N2–C3–C9 115°, C4–C3–C9 120°, C3–C4–C5 111°, C4–C5–C6 118°, C4–C5–C8 119°, C6–C5–C8 88°, C5–C6–C7 88°, C6–C7–C8 88°, C5–C8–C7 88°, C3–C9–C10 122°, C3–C9–C14 121°, C10–C9–C14 117°, C9–C10–C11 119°, C10–C11–N12 124°, C11–N12–C13 116°, N12–C13–C14 125°, C9–C14–C13 119°

{"atoms": ["O", "N", "C", "C", "C", "C", "C", "C", "C", "C", "C", "N", "C", "C", "H", "H", "H", "H", "H", "H", "H", "H", "H", "H", "H", "H", "H", "H"],
 "positions": [[-0.78, 2.45, -1.61], [-0.03, 1.32, -1.95], [-0.3, 0.31, -1.21], [-1.29, 0.33, -0.08], [-0.59, 0.44, 1.27], [-1.46, 0.64, 2.53], [-0.36, 1.58, 3.07], [0.14, 1.75, 1.62], [0.48, -0.91, -1.5], [0.22, -2.12, -0.85], [0.99, -3.24, -1.16], [1.98, -3.24, -2.05], [2.23, -2.07, -2.66], [1.53, -0.9, -2.43], [-0.48, 3.09, -2.27], [-1.97, 1.17, -0.21], [-1.89, -0.58, -0.11], [0.08, -0.41, 1.42], [-2.37, 1.2, 2.28], [-1.73, -0.24, 3.11], [-0.67, 2.47, 3.62], [0.36, 1.03, 3.68], [-0.34, 2.6, 1.13], [1.21, 1.8, 1.45], [-0.57, -2.21, -0.12], [0.79, -4.18, -0.67], [3.05, -2.08, -3.37], [1.79, 0.0, -2.95]]}

COc1ccc(/N=C\C=C/OC(C)=O)cc1

Angles: C1–O2–C3 117°, O2–C3–C4 116°, O2–C3–C16 124°, C4–C3–C16 120°, C3–C4–C5 120°, C4–C5–C6 121°, C5–C6–N7 118°, C5–C6–C15 118°, N7–C6–C15 123°, C6–N7–C8 120°, N7–C8–C9 128°, C8–C9–C10 124°, C9–C10–O11 120°, C10–O11–C12 117°, O11–C12–C13 110°, O11–C12–O14 123°, C13–C12–O14 126°, C6–C15–C16 122°, C3–C16–C15 119°

{"atoms": ["C", "O", "C", "C", "C", "C", "N", "C", "C", "C", "O", "C", "C", "O", "C", "C", "H", "H", "H", "H", "H", "H", "H", "H", "H", "H", "H", "H", "H"],
 "positions": [[0.81, -5.39, 0.26], [0.56, -4.65, 1.43], [0.08, -3.38, 1.27], [-0.18, -2.68, 2.45], [-0.68, -1.39, 2.39], [-0.92, -0.77, 1.16], [-1.48, 0.52, 1.16], [-0.92, 1.47, 0.5], [0.35, 1.43, -0.2], [0.82, 2.44, -0.93], [0.07, 3.58, -1.1], [0.59, 4.56, -1.9], [-0.33, 5.74, -1.94], [1.65, 4.46, -2.46], [-0.68, -1.49, 0.0], [-0.19, -2.79, 0.04], [1.18, -6.35, 0.58], [1.56, -4.9, -0.37], [-0.1, -5.52, -0.33], [0.02, -3.16, 3.39], [-0.9, -0.85, 3.3], [-1.44, 2.42, 0.5], [0.98, 0.55, -0.11], [1.77, 2.45, -1.44], [-0.43, 6.15, -0.94], [0.06, 6.48, -2.62], [-1.32, 5.41, -2.27], [-0.9, -1.03, -0.96], [-0.02, -3.32, -0.88]]}

O=C(O)CN1CCN=N1

Angles: O1–C2–O3 124°, O1–C2–C4 126°, O3–C2–C4 110°, C2–C4–N5 114°, C4–N5–C6 121°, C4–N5–N9 113°, C6–N5–N9 108°, N5–C6–C7 99°, C6–C7–N8 104°, C7–N8–N9 110°, N5–N9–N8 113°

{"atoms": ["O", "C", "O", "C", "N", "C", "C", "N", "N", "H", "H", "H", "H", "H", "H", "H"],
 "positions": [[0.83, 1.72, 0.77], [-0.23, 1.44, 1.25], [-0.9, 2.23, 2.1], [-1.01, 0.16, 0.99], [-0.37, -0.75, 0.09], [-0.07, -0.37, -1.29], [1.05, -1.36, -1.58], [1.57, -1.72, -0.24], [0.76, -1.36, 0.63], [-0.35, 3.02, 2.23], [-1.15, -0.34, 1.95], [-1.99, 0.42, 0.61], [0.26, 0.66, -1.35], [-0.95, -0.53, -1.92], [0.7, -2.27, -2.05], [1.86, -0.95, -2.18]]}

C#C/C=C/C=C/[SiH3]

Angles: C1–C2–C3 178°, C2–C3–C4 123°, C3–C4–C5 123°, C4–C5–C6 124°, C5–C6–Si7 123°

{"atoms": ["C", "C", "C", "C", "C", "C", "Si", "H", "H", "H", "H", "H", "H", "H", "H"],
 "positions": [[1.23, -4.12, -1.09], [1.16, -2.93, -0.9], [1.12, -1.53, -0.69], [0.06, -0.89, -0.15], [0.03, 0.54, 0.06], [-1.01, 1.2, 0.6], [-1.02, 3.03, 0.85], [1.27, -5.17, -1.25], [1.99, -0.96, -0.98], [-0.81, -1.47, 0.15], [0.92, 1.09, -0.24], [-1.88, 0.61, 0.89], [-1.19, 3.37, 2.28], [-2.13, 3.67, 0.11], [0.27, 3.57, 0.37]]}